## Calculated enthalpies of isomers (isolated molecules, 298.15 K)

### C7H7NO3 (±0.2 kcal/mol)

isomer	enthalpy above the lowest of these (kcal/mol)
O=C/C(Cc1ccco1)=N/O	0.0
O=C/C(Cc1ccco1)=N\O	3.5

### C11H16O (±0.2 kcal/mol)

isomer	enthalpy above the lowest of these (kcal/mol)
C=C/C=C/O[C@H](C=C)C1CCC1	0.1
C=C/C=C\O[C@H](C=C)C1CCC1	0.0

### C5H10O4S (±0.5 kcal/mol)

isomer	enthalpy above the lowest of these (kcal/mol)
C[C@H](CS(C)(=O)=O)C(=O)O	0.0
C[S@](=O)[C@H](O)CCC(=O)O	11.9
COC[C@H]1O[C@@H]1S(C)(=O)=O	61.4
CSCOCOCC(=O)O	19.5
COC(=O)COC[S@](C)=O	39.5
O=S(=O)(O)OCC1CCC1	29.2

### C6H9FO3 (±0.5 kcal/mol)

isomer	enthalpy above the lowest of these (kcal/mol)
O=C(O)CC[C@H](F)[C@@H]1CO1	29.4
CC(=O)OC[C@H](C=O)CF	18.1
O=C(CCF)OC[C@H]1CO1	42.8
COC(=O)C[C@H](C=O)CF	20.5
O=C[C@H](CCF)CC(=O)O	9.5
COC(=O)[C@H](CF)CC=O	19.7
CCC(=O)OC(=O)CCF	5.9
CC(=O)C[C@H](F)CC(=O)O	0.0
COC(=O)C[C@H](F)C(C)=O	11.8
COC(=O)[C@H](F)C[C@H]1CO1	44.1
CC(=O)OC[C@H](F)C(C)=O	11.0
CC(=O)O[C@H](C=O)CCF	17.5

### C4H7NO2 (±0.17 kcal/mol)

isomer	enthalpy above the lowest of these (kcal/mol)
O[C@H]1N[C@H]1[C@H]1CO1	1.5
O[C@H]1N[C@H]1[C@@H]1CO1	0.5
O[C@H]1N[C@@H]1[C@H]1CO1	0.7
O[C@H]1N[C@@H]1[C@@H]1CO1	0.0

### C6H9N3O3 (±0.2 kcal/mol)

isomer	enthalpy above the lowest of these (kcal/mol)
C[C@H](NO)c1ncc(/C=N/O)o1	1.5
C[C@H](NO)c1ncc(/C=N\O)o1	0.0

### C5H9F3N2O (±0.2 kcal/mol)

isomer	enthalpy above the lowest of these (kcal/mol)
N[C@H]1CN[C@H](OC(F)(F)F)C1	0.0
N[C@H]1CN[C@@H](OC(F)(F)F)C1	0.1

### C12H19F2NO4 (±0.3 kcal/mol)

isomer	enthalpy above the lowest of these (kcal/mol)
CO[C@H]1CCN[C@H](OC(=O)[C@@H]2CC[C@H](C(F)F)C2)O1	0.3
CO[C@H]1CCN[C@@H](OC(=O)[C@H]2CC[C@H](C(F)F)C2)O1	1.0
CO[C@H]1CCN[C@H](OC(=O)[C@@H]2CC[C@@H](C(F)F)C2)O1	0.0
CO[C@H]1CCN[C@H](OC(=O)[C@H]2CC[C@H](C(F)F)C2)O1	0.1